## Calculated vibrations (isolated molecules, harmonic)

### C=CN(c1nnc[nH]1)c1cc(OCC(=O)OC)cc(C#N)c1CO, C15H15N5O4

Vibrational wavenumbers, cm⁻¹: 26, 38, 42, 51, 62, 68, 81, 85, 122, 130, 142, 147, 150, 159, 184, 201, 228, 244, 252, 263, 283, 309, 318, 355, 387, 398, 429, 445, 486, 497, 510, 536, 557, 602, 625, 635, 656, 660, 709, 722, 735, 748, 771, 785, 815, 845, 851, 890, 904, 912, 933, 963, 982, 992, 1007, 1010, 1022, 1032, 1057, 1061, 1102, 1109, 1141, 1171, 1186, 1215, 1220, 1226, 1251, 1254, 1262, 1266, 1277, 1301, 1331, 1345, 1386, 1412, 1415, 1448, 1450, 1456, 1470, 1482, 1495, 1500, 1509, 1517, 1528, 1543, 1600, 1632, 1654, 1686, 1815, 2280, 3054, 3065, 3070, 3106, 3134, 3162, 3168, 3190, 3202, 3213, 3218, 3267, 3278, 3512, 3839
Zero-point energy: 781 kJ/mol
Entropy at 298.15 K (vibrations below 60 cm^-1 counted as 60): 663.2 J/(mol K)
Rotational constants (GHz): 0.301, 0.224, 0.168

### C=CN(c1snnc1CCO)[C@H](Cl)[C@H](O)c1csnc1S(C)(=O)=O, C12H15ClN4O4S3

Vibrational wavenumbers, cm⁻¹: 18, 31, 43, 48, 56, 71, 76, 84, 111, 124, 133, 157, 162, 187, 192, 200, 202, 210, 226, 242, 255, 297, 322, 333, 342, 360, 365, 390, 431, 450, 476, 501, 510, 529, 540, 548, 563, 568, 599, 628, 632, 651, 690, 700, 705, 736, 739, 789, 789, 825, 840, 856, 875, 881, 882, 933, 970, 982, 984, 986, 1030, 1044, 1055, 1102, 1109, 1128, 1142, 1173, 1180, 1201, 1210, 1237, 1267, 1285, 1293, 1303, 1308, 1338, 1352, 1359, 1378, 1389, 1405, 1414, 1419, 1435, 1446, 1449, 1457, 1462, 1472, 1481, 1510, 1552, 1562, 1688, 3029, 3042, 3068, 3088, 3097, 3112, 3138, 3170, 3174, 3188, 3196, 3238, 3269, 3634, 3767
Zero-point energy: 741 kJ/mol
Entropy at 298.15 K (vibrations below 60 cm^-1 counted as 60): 690.4 J/(mol K)
Rotational constants (GHz): 0.307, 0.131, 0.118